Enthalpies of homolysis of N#CCC1C=COC1 (computed, isolated molecules, 298.15 K, machine-learned potential, ±0.5 kcal/mol):

bond: radicals formed | enthalpy of homolysis (kcal/mol)
C-C: [C]#N + [CH2]C1C=COC1 | 121.6
C-C: [CH2]C#N + [CH]1C=COC1 | 66.0
C-H: N#C[CH]C1C=COC1 + [H] | 93.8
C-H: N#CC[C]1C=COC1 + [H] | 83.4
C-H: N#CCC1[C]=COC1 + [H] | 119.0
C-H: N#CCC1C=[C]OC1 + [H] | 116.3
C-H: N#CCC1[CH]OC=C1 + [H] | 94.5